Conformers of CC#C/C=C(\CC(C)=O)C1CC1, calculated (gas phase, atoms numbered as in the SMILES, hydrogens last, from a machine-learned potential, ±0.4 kJ/mol)

conformer: shape, energy above the lowest (kJ/mol)
1: C4-C5-C6-C7 -101°; C5-C6-C7-C8 87°; C4-C5-C10-C11 -92°, 0.00
2: C4-C5-C6-C7 -107°; C5-C6-C7-C8 74°; C4-C5-C10-C11 17°, 0.92
3: C4-C5-C6-C7 106°; C5-C6-C7-C8 -174°; C4-C5-C10-C11 27°, 4.05
4: C4-C5-C6-C7 111°; C5-C6-C7-C8 176°; C4-C5-C10-C11 98°, 4.21
5: C4-C5-C6-C7 -76°; C5-C6-C7-C8 158°; C4-C5-C10-C11 26°, 5.28